## Computed bond lengths and angles of NN[C@H]1C[C@@H](S(=O)(=O)[C@@H]2CCC[C@@H](C=O)S2)C1 (gas phase, atoms numbered as in the SMILES, hydrogens last)

bond: length (Å)
N1-N2: 1.424
N2-C3: 1.443
C3-C4: 1.553
C4-C5: 1.546
C5-S6: 1.770
S6=O7: 1.437
S6=O8: 1.433
S6-C9: 1.797
C9-C10: 1.522
C10-C11: 1.525
C11-C12: 1.526
C12-C13: 1.521
C13-C14: 1.513
C14=O15: 1.206
C13-S16: 1.821
C5-C17: 1.543
C17-C3: 1.537
S16-C9: 1.813
N1-H18: 1.009
N1-H19: 1.013
N2-H20: 1.013
C3-H21: 1.091
C4-H22: 1.089
C4-H23: 1.086
C5-H24: 1.088
C9-H25: 1.095
C10-H26: 1.090
C10-H27: 1.093
C11-H28: 1.090
C11-H29: 1.090
C12-H30: 1.091
C12-H31: 1.091
C13-H32: 1.094
C14-H33: 1.103
C17-H34: 1.086
C17-H35: 1.089

angle: value (degrees)
N1-N2-C3: 111.7
N2-C3-C4: 122.3
N2-C3-C17: 117.3
C4-C3-C17: 88.8
C3-C4-C5: 86.9
C4-C5-S6: 112.7
C4-C5-C17: 88.8
S6-C5-C17: 120.0
C5-S6-O7: 107.3
C5-S6-O8: 108.7
C5-S6-C9: 106.5
O7-S6-O8: 119.9
O7-S6-C9: 105.9
O8-S6-C9: 107.8